Calculated geometry (gas phase, Å, at the energy minimum):

16
C3H5BN4O2S
H -0.895 3.382 -0.966
S 1.259 0.567 0.835
B 1.697 -1.110 1.514
C -0.113 0.266 -0.212
O 1.079 -2.247 1.175
C -1.644 -1.016 -1.285
C -0.749 1.390 -0.821
H 0.368 -2.072 0.522
H 0.254 2.853 0.182
N -0.274 2.656 -0.650
H 2.958 -1.911 2.733
O 2.726 -1.044 2.392
N -0.583 -0.937 -0.456
N -1.798 1.231 -1.611
H -2.031 -2.001 -1.494
N -2.254 -0.005 -1.859
SMILES: Nc1nncnc1SB(O)O